## Bond dissociation enthalpies of ClCc1ccccn1 (2-chloromethylpyridine), computed (gas phase, 298.15 K, machine-learned potential, ±1.9 kJ/mol)

bond: radicals formed, bond dissociation enthalpy (kJ/mol)
C-Cl: [Cl] (chlorine atom) + [CH2]c1ccccn1, 302
C-H: Cl[CH]c1ccccn1 + [H] (hydrogen atom), 363
C-C: [CH2]Cl + [c]1ccccn1, 404
C-H: ClCc1ccc[c]n1 + [H] (hydrogen atom), 451
C-H: ClCc1c[c]ccn1 + [H] (hydrogen atom), 470
C-H: ClCc1[c]cccn1 + [H] (hydrogen atom), 474
C-H: ClCc1cc[c]cn1 + [H] (hydrogen atom), 475